Effects of one substituent, computed (gas phase, 298.15 K, ±0.02 eV):

**Deprotonation enthalpy**

| substituent | molecule | product | deprotonation enthalpy (eV) |
| --- | --- | --- | --- |
| phenyl | N#CC(Cc1ccccc1)c1ccccc1 | N#C[C-](Cc1ccccc1)c1ccccc1 | 15.141 |
| 4-aminophenyl | N#CC(Cc1ccccc1)c1ccc(N)cc1 | N#C[C-](Cc1ccccc1)c1ccc(N)cc1 | 15.360 |
| methoxymethyl | COCC(C#N)Cc1ccccc1 | COC[C-](C#N)Cc1ccccc1 | 15.803 |
| cyclobutyl | N#CC(Cc1ccccc1)C1CCC1 | N#C[C-](Cc1ccccc1)C1CCC1 | 16.008 |
| isopropyl | CC(C)C(C#N)Cc1ccccc1 | CC(C)[C-](C#N)Cc1ccccc1 | 16.041 |
| H | N#CCCc1ccccc1 | N#C[CH-]Cc1ccccc1 | 16.055 |
| hydroxy | N#CC(O)Cc1ccccc1 | N#C[C-](O)Cc1ccccc1 | 16.121 |

**Proton affinity**

| substituent | molecule | product | proton affinity (eV) |
| --- | --- | --- | --- |
| cyanomethyl | C=CC(CC)OC(=O)CCC#N | C=CC(CC)OC(=[OH+])CCC#N | 8.665 |
| H | C=CC(CC)OC(C)=O | C=CC(CC)OC(C)=[OH+] | 8.821 |
| ethyl | C=CC(CC)OC(=O)CCC | C=CC(CC)OC(=[OH+])CCC | 8.919 |
| isopropyl | C=CC(CC)OC(=O)CC(C)C | C=CC(CC)OC(=[OH+])CC(C)C | 8.964 |
| methylthio | C=CC(CC)OC(=O)CSC | C=CC(CC)OC(=[OH+])CSC | 9.052 |
| allyl | C=CCCC(=O)OC(C=C)CC | C=CCCC(=[OH+])OC(C=C)CC | 9.099 |

| substituent | molecule | product | proton affinity (eV) |
| --- | --- | --- | --- |
| hydroxy | C=C(C)C(=O)C(=O)O | C=C(C)C(=[OH+])C(=O)O | 8.254 |
| chloromethyl | C=C(C)C(=O)C(=O)CCl | C=C(C)C(=[OH+])C(=O)CCl | 8.269 |
| H | C=C(C)C(=O)C=O | C=C(C)C(=[OH+])C=O | 8.374 |
| 4-(trifluoromethyl)phenyl | C=C(C)C(=O)C(=O)c1ccc(C(F)(F)F)cc1 | C=C(C)C(=[OH+])C(=O)c1ccc(C(F)(F)F)cc1 | 8.441 |
| tert-butyl | C=C(C)C(=O)C(=O)C(C)(C)C | C=C(C)C(=[OH+])C(=O)C(C)(C)C | 8.473 |
| isopropyl | C=C(C)C(=O)C(=O)C(C)C | C=C(C)C(=[OH+])C(=O)C(C)C | 8.546 |
| methoxycarbonyl | C=C(C)C(=O)C(=O)C(=O)OC | C=C(C)C(=[OH+])C(=O)C(=O)OC | 8.684 |
| dimethylphosphino | C=C(C)C(=O)C(=O)P(C)C | C=C(C)C(=[OH+])C(=O)P(C)C | 8.710 |